Tautomers, computed (isolated molecules, 298.15 K, from a machine-learned potential, ±2 kJ/mol):

tautomer A: tautomer B, ΔH (A to B) (kJ/mol), ΔG (A to B) (kJ/mol)
CC(=O)c1cc(C(C)=O)c(F)o1: C=C(O)c1cc(C(=C)O)c(F)o1, 102, 106
CC(=O)c1cc(C(C)=O)c(F)o1: C=C(O)c1cc(C(C)=O)c(F)o1, 47, 49
CC(=O)c1cc(C(C)=O)c(F)o1: C=C(O)c1cc(C(C)=O)oc1F, 52, 53